**Bond dissociation enthalpies, computed (isolated molecules, 298.15 K, ±0.4 kcal/mol)**

CC#CCF

bond: radicals formed, bond dissociation enthalpy (kcal/mol)
- C-C: methyl radical ([CH3]) + [C]#CCF, 126.8
- C-C: [C]#CC + [CH2]F, 123.1
- C-F: [CH2]C#CC + fluorine atom ([F]), 98.0
- C-H: [CH2]C#CCF + hydrogen atom ([H]), 91.4
- C-H: CC#C[CH]F + hydrogen atom ([H]), 88.8

CC#CCN(C)C

- C-C: methyl radical ([CH3]) + [C]#CCN(C)C, 124.6
- C-C: [C]#CC + [CH2]N(C)C, 115.5
- C-H: [CH2]N(C)CC#CC + hydrogen atom ([H]), 93.4
- C-H: [CH2]C#CCN(C)C + hydrogen atom ([H]), 90.9
- C-H: CC#C[CH]N(C)C + hydrogen atom ([H]), 81.8
- C-N: CC#CC[N]C + methyl radical ([CH3]), 80.4
- C-N: [CH2]C#CC + C[N]C, 67.5

CC#CCl

- C-C: methyl radical ([CH3]) + [C]#CCl, 125.5
- C-Cl: [C]#CC + chlorine atom ([Cl]), 109.7
- C-H: [CH2]C#CCl + hydrogen atom ([H]), 91.1

CC#CF

- C-F: [C]#CC + fluorine atom ([F]), 128.6
- C-C: methyl radical ([CH3]) + [C]#CF, 124.8
- C-H: [CH2]C#CF + hydrogen atom ([H]), 92.6

CC#CN(C)C

- C-N: [C]#CC + C[N]C, 111.3
- C-C: methyl radical ([CH3]) + [C]#CN(C)C, 103.7
- C-H: [CH2]N(C)C#CC + hydrogen atom ([H]), 93.2
- C-H: [CH2]C#CN(C)C + hydrogen atom ([H]), 88.1
- C-N: CC#C[N]C + methyl radical ([CH3]), 66.5

CC#COC

- C-C: methyl radical ([CH3]) + [C]#COC, 116.4
- C-O: [C]#CC + methoxy radical (C[O]), 111.4
- C-H: [CH2]OC#CC + hydrogen atom ([H]), 99.3
- C-H: [CH2]C#COC + hydrogen atom ([H]), 90.3
- C-O: CC#C[O] + methyl radical ([CH3]), 49.4

CC#COc1ccccc1

- C-C: methyl radical ([CH3]) + [C]#COc1ccccc1, 117.6
- C-H: CC#COc1[c]cccc1 + hydrogen atom ([H]), 114.7
- C-H: CC#COc1cc[c]cc1 + hydrogen atom ([H]), 113.7
- C-H: CC#COc1c[c]ccc1 + hydrogen atom ([H]), 112.8
- C-O: [C]#CC + phenoxy radical ([O]c1ccccc1), 91.3
- C-H: [CH2]C#COc1ccccc1 + hydrogen atom ([H]), 90.7
- C-O: CC#C[O] + phenyl radical ([c]1ccccc1), 66.0

CC#CSC

- C-C: methyl radical ([CH3]) + [C]#CSC, 113.1
- C-S: [C]#CC + C[S], 106.6
- C-H: [CH2]SC#CC + hydrogen atom ([H]), 95.4
- C-H: [CH2]C#CSC + hydrogen atom ([H]), 88.4
- C-S: CC#C[S] + methyl radical ([CH3]), 61.8